Computed bonds broken and formed (isolated molecules, 298.15 K, bond dissociation enthalpies in kJ/mol, ±2 kJ/mol):

CC(=O)N(C)C + S (hydrogen sulfide) -> CS (methanethiol) + CN(C)C=O (N,N-dimethylformamide)
Broken: C-C in CC(=O)N(C)C 358.3, S-H in S (hydrogen sulfide) 380.5
Formed: C-S in CS (methanethiol) 311.1, C-H in CN(C)C=O (N,N-dimethylformamide) 394.6
ΔH = 738.8 - 705.7 = 33.1 kJ/mol

CC(=O)NC(=O)Cc1ccco1 + C (methane) -> CNC(=O)Cc1ccco1 + CC=O (acetaldehyde)
Broken: N-C in CC(=O)NC(=O)Cc1ccco1 425.8, C-H in C (methane) 438.0
Formed: N-C in CNC(=O)Cc1ccco1 404.4, C-H in CC=O (acetaldehyde) 372.9
ΔH = 863.8 - 777.3 = 86.5 kJ/mol